# Reaction enthalpies from bond strengths, calculated (gas phase, 298.15 K, bond dissociation enthalpies in kJ/mol, from a machine-learned potential, ±2 kJ/mol)

Nc1cccc(C(=O)OCO)c1 + [H][H] → O=COCO + Nc1ccccc1
Broken: C-C in Nc1cccc(C(=O)OCO)c1 455.3, H-H in [H][H] 435.4
Formed: C-H in O=COCO 417.2, C-H in Nc1ccccc1 470.3
ΔH = 890.7 - 887.5 = 3.2 kJ/mol